## Computed deprotonation enthalpies (gas phase, 298.15 K, ±2 kJ/mol)

### C=CC1CCCC(NC(C)=O)N1

| ion formed | atom | deprotonation enthalpy (kJ/mol) |
| --- | --- | --- |
| C=CC1CCCC([N-]C(C)=O)N1 | N | 1486.4 |
| C=CC1CCCC(NC([CH2-])=O)N1 | C | 1555.5 |
| C=CC1CCCC(NC(C)=O)[N-]1 | N | 1564.5 |

### CC(=C=O)B(O)O

| ion formed | atom | deprotonation enthalpy (kJ/mol) |
| --- | --- | --- |
| CC(=C=O)B([O-])O | O | 1466.8 |

### CC(=O)c1cccc(C(=O)C[N+](=O)[O-])c1

| ion formed | atom | deprotonation enthalpy (kJ/mol) |
| --- | --- | --- |
| CC(=O)c1cccc(C(=O)[CH-][N+](=O)[O-])c1 | C | 1366.4 |
| [CH2-]C(=O)c1cccc(C(=O)C[N+](=O)[O-])c1 | C | 1459.0 |

### O=[N+]([O-])C1CCC(S)CC1

| ion formed | atom | deprotonation enthalpy (kJ/mol) |
| --- | --- | --- |
| O=[N+]([O-])C1CCC([S-])CC1 | S | 1437.7 |
| O=[N+]([O-])[C-]1CCC(S)CC1 | C | 1476.4 |

### CP(C)CCCO

| ion formed | atom | deprotonation enthalpy (kJ/mol) |
| --- | --- | --- |
| CP(C)CCC[O-] | O | 1554.6 |

### C=CCC1C(=O)NC(=O)C1Br

| ion formed | atom | deprotonation enthalpy (kJ/mol) |
| --- | --- | --- |
| C=CCC1C(=O)[N-]C(=O)C1Br | N | 1391.4 |
| C=CCC1C(=O)NC(=O)[C-]1Br | C | 1455.5 |

### O=C(O)CCB(O)O

| ion formed | atom | deprotonation enthalpy (kJ/mol) |
| --- | --- | --- |
| O=C([O-])CCB(O)O | O | 1380.9 |
| O=C(O)CCB([O-])O | O | 1486.2 |
| O=C(O)[CH-]CB(O)O | C | 1486.7 |

### OCCn1cnc(O)c1

| ion formed | atom | deprotonation enthalpy (kJ/mol) |
| --- | --- | --- |
| [O-]c1cn(CCO)cn1 | O | 1481.8 |
| [O-]CCn1cnc(O)c1 | O | 1515.9 |

### O=c1cc[nH]c(=O)[nH]1

| ion formed | atom | deprotonation enthalpy (kJ/mol) |
| --- | --- | --- |
| O=c1cc[n-]c(=O)[nH]1 | N | 1400.0 |
| O=c1cc[nH]c(=O)[n-]1 | N | 1449.1 |